Calculated geometry and vibrations (isolated molecules, Å, at the energy minimum)

C=Cc1ncccc1C(C)(C)C, C11H15N

Harmonic vibrations (cm^-1): 29, 91, 120, 179, 188, 227, 272, 284, 307, 330, 359, 375, 402, 414, 465, 530, 541, 572, 608, 656, 693, 808, 812, 828, 873, 947, 950, 961, 965, 966, 996, 1034, 1035, 1043, 1062, 1090, 1114, 1158, 1214, 1229, 1242, 1268, 1292, 1318, 1338, 1402, 1407, 1428, 1437, 1467, 1484, 1489, 1499, 1500, 1511, 1518, 1533, 1601, 1628, 1670, 3031, 3035, 3039, 3102, 3103, 3112, 3113, 3149, 3150, 3161, 3168, 3203, 3228, 3246, 3264
Zero-point energy: 147.0 kcal/mol
Entropy at 298.15 K (vibrations below 60 cm^-1 counted as 60): 439.4 J/(mol K)
Rotational constants (GHz): 1.234, 0.888, 0.584

27
C11H15N
C 0.7889 -2.3970 -2.3947
C 0.7229 -1.5428 -1.3686
C -0.4418 -0.6698 -1.1079
N -1.4408 -0.8239 -1.9932
C -2.5449 -0.1000 -1.8705
C -2.7253 0.8233 -0.8533
C -1.6985 0.9872 0.0620
C -0.5164 0.2488 -0.0316
C 0.6047 0.4705 0.9922
C 1.8759 0.9834 0.2984
C 0.2254 1.5419 2.0201
C 0.8746 -0.8097 1.7968
H -0.0270 -2.4873 -3.0954
H 1.6663 -3.0113 -2.5343
H 1.5614 -1.4897 -0.6967
H -3.3122 -0.2678 -2.6157
H -3.6374 1.3971 -0.7788
H -1.8269 1.7039 0.8571
H 1.6749 1.9440 -0.1771
H 2.6626 1.1315 1.0398
H 2.2551 0.3129 -0.4665
H 1.0538 1.6634 2.7178
H -0.6549 1.2600 2.5978
H 0.0430 2.5091 1.5515
H -0.0142 -1.0836 2.3661
H 1.6865 -0.6313 2.5034
H 1.1443 -1.6627 1.1818

CN(C)[C@H]1C=C(OC(F)(F)F)C1, C7H10F3NO

Harmonic vibrations (cm^-1): 32, 53, 81, 125, 139, 212, 256, 258, 312, 343, 364, 414, 417, 477, 492, 508, 575, 631, 688, 752, 806, 845, 900, 935, 976, 1006, 1027, 1068, 1088, 1122, 1130, 1191, 1198, 1217, 1226, 1246, 1254, 1267, 1302, 1320, 1360, 1372, 1441, 1469, 1480, 1493, 1502, 1507, 1518, 1692, 2931, 2939, 2945, 3071, 3080, 3084, 3127, 3131, 3134, 3246
Zero-point energy: 106.9 kcal/mol
Entropy at 298.15 K (vibrations below 60 cm^-1 counted as 60): 448.2 J/(mol K)
Rotational constants (GHz): 2.486, 0.425, 0.398

22
C7H10F3NO
C 1.7347 -1.5908 1.4559
N 1.4107 -0.4547 0.6106
C 2.1966 0.7008 1.0062
C -0.0031 -0.1620 0.6991
C -0.5301 0.9017 -0.2486
C -1.3156 0.0099 -0.8549
O -2.2503 0.0190 -1.8572
C -2.5012 1.2119 -2.4442
F -2.9666 2.1102 -1.5793
F -1.4164 1.7315 -3.0121
F -3.4122 1.0141 -3.3764
C -0.9158 -1.1850 -0.0568
H 2.7884 -1.8394 1.3439
H 1.1443 -2.4555 1.1579
H 1.5369 -1.3873 2.5201
H 1.9910 1.0102 2.0432
H 3.2553 0.4618 0.9253
H 1.9841 1.5381 0.3449
H -0.3212 -0.0101 1.7436
H -0.3559 1.9596 -0.3511
H -1.7035 -1.6485 0.5351
H -0.3503 -1.9356 -0.6052

c1ncc(O[C@H]2CCCC[C@H]3NCCC[C@@H]32)nn1, C13H20N4O

Harmonic vibrations (cm^-1): 30, 51, 55, 101, 126, 149, 181, 225, 232, 277, 300, 313, 338, 354, 386, 399, 427, 434, 478, 513, 539, 545, 596, 626, 639, 701, 772, 776, 800, 836, 845, 852, 870, 891, 895, 920, 939, 965, 968, 979, 994, 1003, 1027, 1040, 1060, 1087, 1090, 1105, 1119, 1128, 1146, 1166, 1173, 1182, 1190, 1221, 1235, 1242, 1266, 1271, 1294, 1304, 1315, 1330, 1337, 1351, 1363, 1373, 1382, 1384, 1387, 1397, 1403, 1413, 1416, 1416, 1428, 1461, 1483, 1486, 1488, 1492, 1496, 1500, 1502, 1511, 1562, 1622, 2895, 2932, 3008, 3015, 3026, 3037, 3039, 3040, 3045, 3064, 3065, 3071, 3075, 3082, 3083, 3092, 3100, 3182, 3219, 3520
Zero-point energy: 208.1 kcal/mol
Entropy at 298.15 K (vibrations below 60 cm^-1 counted as 60): 512.5 J/(mol K)
Rotational constants (GHz): 0.854, 0.241, 0.218

38
C13H20N4O
C -3.1231 4.1196 1.5087
N -3.2293 3.1507 2.4459
C -2.5539 2.0606 2.1860
C -1.7914 1.9598 1.0003
O -1.1491 0.8097 0.7993
C -0.3689 0.6642 -0.4212
C 0.9333 1.4566 -0.3164
C 1.6282 1.3906 1.0431
C 2.2923 0.0635 1.3929
C 1.3997 -1.1688 1.2784
C 1.0356 -1.5028 -0.1654
N 0.8636 -2.9465 -0.3231
C 0.7711 -3.3272 -1.7280
C -0.4589 -2.6873 -2.3485
C -0.4467 -1.1775 -2.1387
C -0.2534 -0.8421 -0.6594
N -1.7261 2.9449 0.1308
N -2.4224 4.0670 0.3969
H -3.6652 5.0364 1.6844
H -2.5873 1.2348 2.8852
H -0.9672 1.0983 -1.2235
H 1.6030 1.1090 -1.1075
H 0.7007 2.4979 -0.5351
H 0.9047 1.6463 1.8199
H 2.3888 2.1730 1.0683
H 3.1615 -0.0832 0.7443
H 2.6782 0.1318 2.4119
H 1.9414 -2.0210 1.6974
H 0.4933 -1.0519 1.8763
H 1.8611 -1.1540 -0.8122
H 1.6496 -3.4192 0.1043
H 0.7079 -4.4131 -1.7910
H 1.6615 -3.0091 -2.2938
H -0.5032 -2.9262 -3.4119
H -1.3482 -3.1079 -1.8750
H -1.3783 -0.7385 -2.5010
H 0.3658 -0.7291 -2.7215
H -1.0690 -1.3092 -0.1011